Bond dissociation enthalpy by substituent (computed, gas phase, 298.15 K, from a machine-learned potential, ±2 kJ/mol)

substituent: molecule, product, bond dissociation enthalpy (kJ/mol)
- isopropyl: CC(C)c1ccc(-c2ccccc2)o1, CC(C)c1[c]cc(-c2ccccc2)o1 + [H], 500.8
- vinyl: C=Cc1ccc(-c2ccccc2)o1, C=Cc1[c]cc(-c2ccccc2)o1 + [H], 502.0
- methylthio: CSc1ccc(-c2ccccc2)o1, CSc1[c]cc(-c2ccccc2)o1 + [H], 502.7
- ethynyl: C#Cc1ccc(-c2ccccc2)o1, C#Cc1[c]cc(-c2ccccc2)o1 + [H], 504.0
- amino: Nc1ccc(-c2ccccc2)o1, Nc1[c]cc(-c2ccccc2)o1 + [H], 504.7
- methoxycarbonyl: COC(=O)c1ccc(-c2ccccc2)o1, COC(=O)c1[c]cc(-c2ccccc2)o1 + [H], 504.8
- methoxy: COc1ccc(-c2ccccc2)o1, COc1[c]cc(-c2ccccc2)o1 + [H], 505.7
- trifluoromethyl: FC(F)(F)c1ccc(-c2ccccc2)o1, FC(F)(F)c1[c]cc(-c2ccccc2)o1 + [H], 506.6
- acetoxy: CC(=O)Oc1ccc(-c2ccccc2)o1, CC(=O)Oc1[c]cc(-c2ccccc2)o1 + [H], 506.8
- carbamoyl: NC(=O)c1ccc(-c2ccccc2)o1, NC(=O)c1[c]cc(-c2ccccc2)o1 + [H], 507.6
- acetamido: CC(=O)Nc1ccc(-c2ccccc2)o1, CC(=O)Nc1[c]cc(-c2ccccc2)o1 + [H], 507.7
- fluoro: Fc1ccc(-c2ccccc2)o1, Fc1[c]cc(-c2ccccc2)o1 + [H], 510.3

substituent: molecule | product | bond dissociation enthalpy (kJ/mol)
- methoxy: COCC(=O)O | CO[CH]C(=O)O + [H] | 365.5
- phenoxy: O=C(O)COc1ccccc1 | O=C(O)[CH]Oc1ccccc1 + [H] | 369.6
- carbamoyl: NC(=O)CC(=O)O | NC(=O)[CH]C(=O)O + [H] | 389.2
- fluoro: O=C(O)CF | O=C(O)[CH]F + [H] | 390.2
- methyl: propionic acid, CCC(=O)O | C[CH]C(=O)O + [H] | 391.6
- 2-hydroxyethyl: O=C(O)CCCO | O=C(O)[CH]CCO + [H] | 393.9
- ethyl: CCCC(=O)O | CC[CH]C(=O)O + [H] | 394.2
- methoxymethyl: COCCC(=O)O | COC[CH]C(=O)O + [H] | 398.5
- carboxymethyl: O=C(O)CCC(=O)O | O=C(O)[CH]CC(=O)O + [H] | 400.4
- hydroxymethyl: O=C(O)CCO | O=C(O)[CH]CO + [H] | 403.0
- nitro: O=C(O)C[N+](=O)[O-] | O=C(O)[CH][N+](=O)[O-] + [H] | 405.0
- methylsulfinyl: CS(=O)CC(=O)O | CS(=O)[CH]C(=O)O + [H] | 406.6